Computed reaction enthalpies from bond strengths (gas phase, 298.15 K, bond dissociation enthalpies in kcal/mol, ±0.6 kcal/mol)

CC(C)(C)c1cc2cccc(Cl)c2[nH]1 + ammonia, N → CC(C)(C)c1cc2cccc(N)c2[nH]1 + hydrogen chloride, Cl: ΔH -0.3 kcal/mol
  broken: C-Cl in CC(C)(C)c1cc2cccc(Cl)c2[nH]1 99.0, N-H in ammonia, N 107.2
  formed: C-N in CC(C)(C)c1cc2cccc(N)c2[nH]1 103.5, Cl-H in hydrogen chloride, Cl 103.0